Bond lengths and angles, computed (gas phase, atoms numbered as in the SMILES, hydrogens last):

C#CCCC(C)(C)C:

| bond | length (Å) |
| --- | --- |
| C1#C2 | 1.205 |
| C2-C3 | 1.462 |
| C3-C4 | 1.531 |
| C4-C5 | 1.534 |
| C5-C6 | 1.528 |
| C5-C7 | 1.528 |
| C5-C8 | 1.527 |
| C1-H9 | 1.061 |
| C3-H10 | 1.091 |
| C3-H11 | 1.091 |
| C4-H12 | 1.093 |
| C4-H13 | 1.093 |
| C6-H14 | 1.091 |
| C6-H15 | 1.091 |
| C6-H16 | 1.090 |
| C7-H17 | 1.091 |
| C7-H18 | 1.091 |
| C7-H19 | 1.091 |
| C8-H20 | 1.091 |
| C8-H21 | 1.090 |
| C8-H22 | 1.091 |

| angle | value (degrees) |
| --- | --- |
| C1-C2-C3 | 178.3 |
| C2-C3-C4 | 111.6 |
| C3-C4-C5 | 115.5 |
| C4-C5-C6 | 110.9 |
| C4-C5-C7 | 107.5 |
| C4-C5-C8 | 111.0 |
| C6-C5-C7 | 108.8 |
| C6-C5-C8 | 109.6 |
| C7-C5-C8 | 108.9 |

C#CCCCC(=C)C:

| bond | length (Å) |
| --- | --- |
| C1#C2 | 1.206 |
| C2-C3 | 1.462 |
| C3-C4 | 1.531 |
| C4-C5 | 1.531 |
| C5-C6 | 1.504 |
| C6=C7 | 1.335 |
| C6-C8 | 1.501 |
| C1-H9 | 1.061 |
| C3-H10 | 1.092 |
| C3-H11 | 1.090 |
| C4-H12 | 1.090 |
| C4-H13 | 1.091 |
| C5-H14 | 1.093 |
| C5-H15 | 1.090 |
| C7-H16 | 1.082 |
| C7-H17 | 1.082 |
| C8-H18 | 1.091 |
| C8-H19 | 1.091 |
| C8-H20 | 1.088 |

| angle | value (degrees) |
| --- | --- |
| C1-C2-C3 | 178.4 |
| C2-C3-C4 | 112.3 |
| C3-C4-C5 | 112.7 |
| C4-C5-C6 | 113.2 |
| C5-C6-C7 | 121.5 |
| C5-C6-C8 | 116.7 |
| C7-C6-C8 | 121.8 |

C#CCCCC=C:

| bond | length (Å) |
| --- | --- |
| C1#C2 | 1.206 |
| C2-C3 | 1.462 |
| C3-C4 | 1.531 |
| C4-C5 | 1.529 |
| C5-C6 | 1.497 |
| C6=C7 | 1.332 |
| C1-H8 | 1.061 |
| C3-H9 | 1.090 |
| C3-H10 | 1.091 |
| C4-H11 | 1.092 |
| C4-H12 | 1.090 |
| C5-H13 | 1.092 |
| C5-H14 | 1.091 |
| C6-H15 | 1.086 |
| C7-H16 | 1.081 |
| C7-H17 | 1.082 |

| angle | value (degrees) |
| --- | --- |
| C1-C2-C3 | 178.3 |
| C2-C3-C4 | 112.3 |
| C3-C4-C5 | 112.9 |
| C4-C5-C6 | 112.4 |
| C5-C6-C7 | 124.5 |

C#CCCCCC(=O)O:

| bond | length (Å) |
| --- | --- |
| C1#C2 | 1.206 |
| C2-C3 | 1.463 |
| C3-C4 | 1.530 |
| C4-C5 | 1.522 |
| C5-C6 | 1.519 |
| C6-C7 | 1.504 |
| C7=O8 | 1.203 |
| C7-O9 | 1.350 |
| C1-H10 | 1.061 |
| C3-H11 | 1.092 |
| C3-H12 | 1.090 |
| C4-H13 | 1.090 |
| C4-H14 | 1.093 |
| C5-H15 | 1.091 |
| C5-H16 | 1.091 |
| C6-H17 | 1.091 |
| C6-H18 | 1.092 |
| O9-H19 | 0.965 |

| angle | value (degrees) |
| --- | --- |
| C1-C2-C3 | 178.5 |
| C2-C3-C4 | 112.6 |
| C3-C4-C5 | 112.5 |
| C4-C5-C6 | 112.8 |
| C5-C6-C7 | 113.2 |
| C6-C7-O8 | 126.2 |
| C6-C7-O9 | 111.5 |
| O8-C7-O9 | 122.3 |

C#CCCCCCO:

| bond | length (Å) |
| --- | --- |
| C1#C2 | 1.206 |
| C2-C3 | 1.463 |
| C3-C4 | 1.531 |
| C4-C5 | 1.520 |
| C5-C6 | 1.522 |
| C6-C7 | 1.512 |
| C7-O8 | 1.424 |
| C1-H9 | 1.061 |
| C3-H10 | 1.092 |
| C3-H11 | 1.091 |
| C4-H12 | 1.092 |
| C4-H13 | 1.092 |
| C5-H14 | 1.093 |
| C5-H15 | 1.091 |
| C6-H16 | 1.093 |
| C6-H17 | 1.093 |
| C7-H18 | 1.093 |
| C7-H19 | 1.095 |
| O8-H20 | 0.958 |

| angle | value (degrees) |
| --- | --- |
| C1-C2-C3 | 178.6 |
| C2-C3-C4 | 112.6 |
| C3-C4-C5 | 112.9 |
| C4-C5-C6 | 112.3 |
| C5-C6-C7 | 112.9 |
| C6-C7-O8 | 107.9 |